Calculated positions (Å), a molecule relaxed and distorted. Atoms in the order of the SMILES, hydrogens last

# O=C(O)[C@@H]1CC[C@@H](CF)C1=O

0.428 eV higher:
Positions:
O1 -2.845 -1.423 1.389
C2 -1.650 -1.395 1.457
O3 -0.942 -2.350 2.077
C4 -0.833 -0.258 0.912
C5 -1.453 0.559 -0.207
C6 -0.269 1.197 -0.921
C7 0.775 0.174 -0.928
C8 2.217 0.641 -0.972
F9 2.391 1.511 0.138
C10 0.540 -0.684 0.289
O11 1.270 -1.492 0.694
H12 0.017 -2.240 1.884
H13 -0.580 0.370 1.732
H14 -1.998 -0.102 -0.906
H15 -2.191 1.257 0.178
H16 0.013 2.087 -0.290
H17 -0.512 1.623 -1.938
H18 0.690 -0.482 -1.770
H19 2.430 1.298 -1.851
H20 2.916 -0.113 -0.859

Relaxed:
Positions:
O1 -2.837 -1.431 1.372
C2 -1.641 -1.415 1.443
O3 -0.951 -2.383 2.056
C4 -0.813 -0.273 0.880
C5 -1.476 0.544 -0.223
C6 -0.296 1.233 -0.921
C7 0.809 0.175 -0.936
C8 2.227 0.687 -0.951
F9 2.421 1.511 0.151
C10 0.532 -0.670 0.297
O11 1.262 -1.528 0.741
H12 -0.001 -2.263 1.872
H13 -0.567 0.377 1.730
H14 -1.991 -0.132 -0.906
H15 -2.214 1.242 0.161
H16 0.037 2.088 -0.332
H17 -0.548 1.586 -1.919
H18 0.683 -0.496 -1.794
H19 2.427 1.278 -1.843
H20 2.938 -0.134 -0.878